Calculated acidities (gas phase, 298.15 K, machine-learned potential, ±0.02 eV):

C#CCC(C)(C)NC(C)=O:

| ion formed | atom | deprotonation enthalpy (eV) |
| --- | --- | --- |
| C#CCC(C)(C)[N-]C(C)=O | N | 15.402 |
| [C-]#CCC(C)(C)NC(C)=O | C | 15.940 |
| C#CCC(C)(C)NC([CH2-])=O | C | 16.168 |

CS(=O)CNC(=O)CC(C)(C)C:

| ion formed | atom | deprotonation enthalpy (eV) |
| --- | --- | --- |
| CS(=O)C[N-]C(=O)CC(C)(C)C | N | 14.954 |
| CS(=O)CNC(=O)[CH-]C(C)(C)C | C | 15.693 |
| [CH2-]S(=O)CNC(=O)CC(C)(C)C | C | 15.810 |
| CS(=O)[CH-]NC(=O)CC(C)(C)C | C | 15.989 |

NN1CCC(CO)C1:

| ion formed | atom | deprotonation enthalpy (eV) |
| --- | --- | --- |
| NN1CCC(C[O-])C1 | O | 16.139 |
| [NH-]N1CCC(CO)C1 | N | 16.603 |

O=C(O)C1CCCN(C(F)F)c2ncnnc21:

| ion formed | atom | deprotonation enthalpy (eV) |
| --- | --- | --- |
| O=C([O-])C1CCCN(C(F)F)c2ncnnc21 | O | 14.235 |
| O=C(O)[C-]1CCCN(C(F)F)c2ncnnc21 | C | 14.246 |

CC(=O)NN1CC1c1ccc(C#N)cc1:

| ion formed | atom | deprotonation enthalpy (eV) |
| --- | --- | --- |
| CC(=O)[N-]N1CC1c1ccc(C#N)cc1 | N | 14.722 |
| [CH2-]C(=O)NN1CC1c1ccc(C#N)cc1 | C | 15.760 |

CC(=O)C1CC(C(N)=O)C(=O)O1:

| ion formed | atom | deprotonation enthalpy (eV) |
| --- | --- | --- |
| CC(=O)C1C[C-](C(N)=O)C(=O)O1 | C | 14.485 |
| [CH2-]C(=O)C1CC(C(N)=O)C(=O)O1 | C | 15.083 |
| CC(=O)C1CC(C([NH-])=O)C(=O)O1 | N | 15.104 |
| CC(=O)[C-]1CC(C(N)=O)C(=O)O1 | C | 15.304 |

Nc1cccc(C(=O)NCBr)c1:

| ion formed | atom | deprotonation enthalpy (eV) |
| --- | --- | --- |
| [NH-]c1cccc(C(=O)NCBr)c1 | N | 15.433 |